Enthalpies of homolysis, computed (gas phase, 298.15 K, from a machine-learned potential, ±1.8 kJ/mol)

**[N-]=[N+]=NC=CC1CO1**

{"bond": "C-N", "radicals_formed": "[N]=[N+]=[N-] + [CH]=CC1CO1", "enthalpy_of_homolysis_kj_per_mol": 364}
{"bond": "C-C", "radicals_formed": "[CH]=CN=[N+]=[N-] + [CH]1CO1", "enthalpy_of_homolysis_kj_per_mol": 457}
{"bond": "C-H", "radicals_formed": "[N-]=[N+]=N[C]=CC1CO1 + [H]", "enthalpy_of_homolysis_kj_per_mol": 454}
{"bond": "C-H", "radicals_formed": "[N-]=[N+]=NC=[C]C1CO1 + [H]", "enthalpy_of_homolysis_kj_per_mol": 471}
{"bond": "C-H", "radicals_formed": "[N-]=[N+]=NC=C[C]1CO1 + [H]", "enthalpy_of_homolysis_kj_per_mol": 380}
{"bond": "C-H", "radicals_formed": "[N-]=[N+]=NC=CC1[CH]O1 + [H]", "enthalpy_of_homolysis_kj_per_mol": 432}

**[N-]=[N+]=NC=CCl**

{"bond": "C-N", "radicals_formed": "[N]=[N+]=[N-] + [CH]=CCl", "enthalpy_of_homolysis_kj_per_mol": 357}
{"bond": "C-Cl", "radicals_formed": "[CH]=CN=[N+]=[N-] + [Cl]", "enthalpy_of_homolysis_kj_per_mol": 397}
{"bond": "C-H", "radicals_formed": "[N-]=[N+]=N[C]=CCl + [H]", "enthalpy_of_homolysis_kj_per_mol": 453}
{"bond": "C-H", "radicals_formed": "[N-]=[N+]=NC=[C]Cl + [H]", "enthalpy_of_homolysis_kj_per_mol": 466}

**[N-]=[N+]=NC=C[N+](=O)[O-]**

{"bond": "C-N", "radicals_formed": "[N]=[N+]=[N-] + [CH]=C[N+](=O)[O-]", "enthalpy_of_homolysis_kj_per_mol": 367}
{"bond": "C-H", "radicals_formed": "[N-]=[N+]=N[C]=C[N+](=O)[O-] + [H]", "enthalpy_of_homolysis_kj_per_mol": 462}
{"bond": "C-H", "radicals_formed": "[N-]=[N+]=NC=[C][N+](=O)[O-] + [H]", "enthalpy_of_homolysis_kj_per_mol": 499}
{"bond": "C-N", "radicals_formed": "[CH]=CN=[N+]=[N-] + O=[N+][O-]", "enthalpy_of_homolysis_kj_per_mol": 300}

**[N-]=[N+]=NC=C[SiH3]**

{"bond": "C-N", "radicals_formed": "[N]=[N+]=[N-] + [CH]=C[SiH3]", "enthalpy_of_homolysis_kj_per_mol": 355}
{"bond": "C-Si", "radicals_formed": "[CH]=CN=[N+]=[N-] + [SiH3]", "enthalpy_of_homolysis_kj_per_mol": 420}
{"bond": "C-H", "radicals_formed": "[N-]=[N+]=N[C]=C[SiH3] + [H]", "enthalpy_of_homolysis_kj_per_mol": 446}
{"bond": "C-H", "radicals_formed": "[N-]=[N+]=NC=[C][SiH3] + [H]", "enthalpy_of_homolysis_kj_per_mol": 447}
{"bond": "Si-H", "radicals_formed": "[N-]=[N+]=NC=C[SiH2] + [H]", "enthalpy_of_homolysis_kj_per_mol": 377}